Computed tautomers (isolated molecules, 298.15 K, machine-learned potential, ±0.4 kcal/mol)

tautomer A: tautomer B | ΔH (A to B) (kcal/mol) | ΔG (A to B) (kcal/mol)
CC(=O)COCC=O: CC(O)=COC=CO | 11.8 | 12.0
CC(=O)COCC=O: CC(O)=COCC=O | 6.8 | 6.8
CC(=O)COCC=O: CC(=O)COC=CO | 3.2 | 3.5
CC(=O)COCC=O: C=C(O)COCC=O | 10.2 | 10.0
O=C(CS)NC[N+](=O)[O-]: [O-][N+](O)=CNC(O)=CS | 31.0 | 30.4
O=C(CS)NC[N+](=O)[O-]: O=[N+]([O-])CN=C(O)CS | 15.4 | 15.8
O=C(CS)NC[N+](=O)[O-]: O=[N+]([O-])CNC(O)C=S | 28.6 | 29.2
O=C(CS)NC[N+](=O)[O-]: [O-][N+](O)=CN=C(O)CS | 19.2 | 19.8
NC(CC(F)F)N=O: NC(CC(F)F)=NO | -24.3 | -23.8
NC(CC(F)F)N=O: N=C(CC(F)F)NO | -12.6 | -11.9
C=CC1C(=O)NC1Cl: C=CC1C(O)=NC1Cl | 15.8 | 16.1
C=CC1C(=O)NC1Cl: C=CC1=C(O)NC1Cl | 25.4 | 25.5
O=C1CC(Br)N1: OC1=NC(Br)C1 | 15.9 | 16.2
O=C1CC(Br)N1: OC1=CC(Br)N1 | 31.3 | 31.5
CCNC(N)=S: CCNC(=N)S | 11.2 | 10.9
CCNC(N)=S: CCN=C(N)S | 11.4 | 11.1